**Calculated bond dissociation enthalpies (gas phase, 298.15 K, from a machine-learned potential, ±0.02 eV)**

**COC=CC(C)=O**

bond: radicals formed, bond dissociation enthalpy (eV)
C-O: methyl radical ([CH3]) + CC(=O)C=C[O], 2.822
C-O: methoxy radical (C[O]) + [CH]=CC(C)=O, 4.456
C-C: [CH]=COC + acetyl radical (C[C]=O), 4.299
C-C: COC=C[C]=O + methyl radical ([CH3]), 3.598
C-H: [CH2]OC=CC(C)=O + hydrogen atom ([H]), 4.304
C-H: CO[C]=CC(C)=O + hydrogen atom ([H]), 4.791
C-H: COC=[C]C(C)=O + hydrogen atom ([H]), 4.869
C-H: [CH2]C(=O)C=COC + hydrogen atom ([H]), 4.174

**CC(=O)c1nnnn1C**

C-C: methyl radical ([CH3]) + Cn1nnnc1[C]=O, 3.957
C-C: acetyl radical (C[C]=O) + Cn1[c]nnn1, 4.640
C-N: CC(=O)C1=NN=N[N]1 + methyl radical ([CH3]), 4.452
C-H: [CH2]C(=O)c1nnnn1C + hydrogen atom ([H]), 4.150
C-H: [CH2]n1nnnc1C(C)=O + hydrogen atom ([H]), 4.178